## Computed electron affinities of radicals (isolated molecules, 298.15 K, ±0.02 eV)

radical: anion | electron affinity (eV)
CS[C]1CCOC1=O: CS[C-]1CCOC1=O | 1.792
CS[C]1C(=O)OCC1c1ccco1: CS[C-]1C(=O)OCC1c1ccco1 | 2.051
CS[C]1C(=O)OCC1C1CO1: CS[C-]1C(=O)OCC1C1CO1 | 2.081
CS[C]1C(=O)OCC1[N+](=O)[O-]: CS[C-]1C(=O)OCC1[N+](=O)[O-] | 2.678